## Tautomers, computed (isolated molecules, 298.15 K, from a machine-learned potential, ±4 kJ/mol)

tautomer A: tautomer B | ΔH (A to B) (kJ/mol) | ΔG (A to B) (kJ/mol)
C=C(S)c1ccc(F)cc1: CC(=S)c1ccc(F)cc1 | -15 | -14
CN(C)NC(O)=NC1CO1: CN(C)NC(=O)NC1CO1 | -67 | -69
CN(C)N=C(O)NC1CO1: CN(C)NC(=O)NC1CO1 | -47 | -48
O=NCCS(=O)(=O)C(OC(=O)c1nnon1)c1nc[nH]n1: O=C(OC(c1ncn[nH]1)S(=O)(=O)CC=NO)c1nnon1 | -77 | -75
O=NCCS(=O)(=O)C(OC(=O)c1nnon1)c1ncn[nH]1: O=C(OC(c1ncn[nH]1)S(=O)(=O)CC=NO)c1nnon1 | -72 | -71
O=C(OC(c1nnc[nH]1)S(=O)(=O)CC=NO)c1nnon1: O=C(OC(c1ncn[nH]1)S(=O)(=O)CC=NO)c1nnon1 | -22 | -22
O=NCCS(=O)(=O)C(OC(=O)c1nnon1)c1nnc[nH]1: O=C(OC(c1ncn[nH]1)S(=O)(=O)CC=NO)c1nnon1 | -88 | -85